# Bonds broken and formed (computed, isolated molecules, 298.15 K, bond dissociation enthalpies in kcal/mol, ±0.6 kcal/mol)

O=C(O)CCc1cccc(CCO)c1 + OO → O=C(O)CCc1cccc(CO)c1 + OCO: ΔH -54.4 kcal/mol
  broken: C-C in O=C(O)CCc1cccc(CCO)c1 75.7, O-O in OO 50.1
  formed: C-O in O=C(O)CCc1cccc(CO)c1 81.5, C-O in OCO 98.7